Molecules relaxed and distorted: computed positions (Å); atoms in the order of the SMILES, hydrogens last

## C[S@@](=O)/C=N\OC(=O)C[Si](C)(C)C

11.912 eV higher:
28
positions
C -2.564 -2.375 0.796
S -2.084 -2.458 2.416
O -2.472 -3.550 2.965
C -0.237 -3.142 1.748
N 0.717 -2.418 1.570
O 0.416 -1.158 1.236
C 1.345 -0.284 1.061
O 2.764 -0.895 0.951
C 1.045 1.033 1.014
Si 0.685 1.551 -0.785
C 0.098 3.391 -1.014
C -0.532 0.369 -1.460
C 2.501 1.306 -1.951
H -2.637 -3.152 0.293
H -1.989 -1.619 0.381
H -3.549 -1.801 0.829
H -0.109 -4.313 1.743
H 1.725 1.744 1.315
H 0.100 1.219 1.619
H -0.197 3.847 -1.749
H -0.842 3.518 -0.475
H 0.967 4.135 -0.478
H -0.036 -0.592 -1.638
H -0.719 0.708 -2.735
H -1.535 0.501 -1.131
H 2.723 0.543 -1.605
H 3.111 2.327 -1.433
H 2.221 1.807 -2.842

Relaxed:
28
positions
C -2.595 -2.211 0.724
S -1.908 -2.532 2.360
O -2.600 -3.721 2.901
C -0.332 -3.152 1.740
N 0.662 -2.472 1.335
O 0.317 -1.105 1.324
C 1.416 -0.290 1.074
O 2.528 -0.703 0.954
C 0.955 1.116 0.935
Si 0.720 1.587 -0.891
C 0.113 3.349 -0.924
C -0.550 0.442 -1.639
C 2.355 1.417 -1.762
H -2.614 -3.145 0.168
H -1.989 -1.459 0.226
H -3.608 -1.848 0.887
H -0.221 -4.229 1.800
H 1.725 1.765 1.352
H 0.019 1.271 1.471
H -0.048 3.684 -1.950
H -0.829 3.456 -0.387
H 0.840 4.022 -0.467
H -0.227 -0.599 -1.586
H -0.714 0.685 -2.690
H -1.509 0.528 -1.126
H 2.768 0.418 -1.624
H 3.081 2.131 -1.373
H 2.245 1.598 -2.832

## CCN(CCO)C(=O)O

Relaxed:
20
positions
C 2.457 0.076 0.263
C 1.268 0.130 -0.681
N -0.002 0.247 0.025
C -0.645 -0.968 0.514
C -1.718 -1.495 -0.418
O -2.862 -0.672 -0.472
C -0.575 1.426 0.311
O -1.663 1.565 0.848
O 0.182 2.485 -0.056
H 2.359 -0.748 0.969
H 2.533 1.004 0.826
H 3.380 -0.065 -0.297
H 1.360 0.969 -1.365
H 1.213 -0.777 -1.283
H -1.077 -0.764 1.494
H 0.134 -1.721 0.636
H -1.298 -1.604 -1.424
H -2.015 -2.488 -0.074
H -2.681 0.141 0.018
H -0.351 3.257 0.166

0.245 eV higher:
20
positions
C 2.457 0.078 0.259
C 1.256 0.151 -0.663
N -0.001 0.250 0.002
C -0.653 -0.975 0.528
C -1.738 -1.519 -0.424
O -2.872 -0.674 -0.479
C -0.540 1.430 0.319
O -1.680 1.598 0.839
O 0.189 2.490 -0.058
H 2.367 -0.725 0.953
H 2.547 1.003 0.837
H 3.397 -0.040 -0.280
H 1.370 0.985 -1.368
H 1.225 -0.821 -1.281
H -1.067 -0.742 1.495
H 0.152 -1.706 0.632
H -1.298 -1.602 -1.442
H -1.983 -2.479 -0.056
H -2.673 0.160 -0.020
H -0.361 3.270 0.172

## COC(=O)[C@@H]1C[C@H]1C(=O)OC

Relaxed:
21
positions
C 1.544 3.331 -1.683
O 0.997 2.541 -0.620
C 1.251 1.229 -0.721
O 1.875 0.735 -1.627
C 0.676 0.480 0.419
C 1.426 -0.728 0.885
C 0.165 -0.913 0.101
C -1.037 -1.341 0.852
O -1.281 -1.035 1.993
O -1.828 -2.121 0.103
C -3.007 -2.582 0.776
H 2.626 3.228 -1.708
H 1.260 4.352 -1.462
H 1.134 3.014 -2.638
H 0.121 1.043 1.151
H 1.371 -0.944 1.941
H 2.346 -0.955 0.372
H 0.249 -1.237 -0.925
H -3.619 -1.738 1.084
H -3.533 -3.195 0.054
H -2.735 -3.163 1.653

1.397 eV higher:
21
positions
C 1.508 3.377 -1.636
O 1.067 2.532 -0.663
C 1.286 1.247 -0.775
O 1.885 0.715 -1.623
C 0.672 0.449 0.416
C 1.462 -0.705 0.913
C 0.268 -0.928 0.228
C -1.029 -1.375 0.850
O -1.297 -1.034 2.024
O -1.827 -2.070 0.057
C -2.963 -2.572 0.747
H 2.672 3.227 -1.719
H 1.245 4.415 -1.487
H 1.144 3.023 -2.658
H 0.068 1.044 1.170
H 1.394 -0.980 1.902
H 2.361 -0.942 0.460
H 0.210 -1.255 -0.925
H -3.609 -1.742 1.041
H -3.505 -3.241 0.057
H -2.669 -3.166 1.588